# Proton affinities of CC(=O)OC1CCCC(C(=O)O)N1 (computed, gas phase, 298.15 K, machine-learned potential, ±2 kJ/mol)

ion formed: atom | proton affinity (kJ/mol)
CC(=O)OC1CCCC(C(=O)O)[NH2+]1: N | 941
CC(=O)OC1CCCC(C(O)=[OH+])N1: O | 846